**Calculated reaction thermochemistry (isolated molecules, 298.15 K, from a machine-learned potential, ±0.03 eV)**

{"reaction": "CCC(=O)CC(O)C(N)=O -> CCC(=O)C=C(O)C(N)=O + [H][H] (hydrogen)", "type": "reverse of the hydrogenation of the C=C bond", "delta_h_ev": 0.760, "gibbs_energy_of_reaction_ev": 0.388}
{"reaction": "CCC(=O)C(O)C(O)C(N)=O -> CCC(=O)C=C(O)C(N)=O + O (water)", "type": "reverse of the addition of water to the C=C bond", "delta_h_ev": -0.001, "gibbs_energy_of_reaction_ev": -0.517}
{"reaction": "CCC(=O)CC(O)(Br)C(N)=O -> CCC(=O)C=C(O)C(N)=O + Br (hydrogen bromide)", "type": "reverse of the addition of hydrogen bromide to the C=C bond", "delta_h_ev": 0.291, "gibbs_energy_of_reaction_ev": -0.178}
{"reaction": "CCC(=O)CC(O)(Cl)C(N)=O -> CCC(=O)C=C(O)C(N)=O + Cl (hydrogen chloride)", "type": "reverse of the addition of hydrogen chloride to the C=C bond", "delta_h_ev": 0.207, "gibbs_energy_of_reaction_ev": -0.258}
{"reaction": "CC(C)CCC(CC(F)(F)F)C(=O)O -> O=C(O)C(CCC1CC1)CC(F)(F)F + [H][H] (hydrogen)", "type": "reverse of the opening of the three-membered ring with hydrogen", "delta_h_ev": 1.594, "gibbs_energy_of_reaction_ev": 1.252}
{"reaction": "CC1CC1 (methylcyclopropane) + CCC(CC(F)(F)F)C(=O)O -> O=C(O)C(CCC1CC1)CC(F)(F)F + C (methane)", "type": "reverse of the exchange of groups with methane", "delta_h_ev": -0.157, "gibbs_energy_of_reaction_ev": -0.050}
{"reaction": "CCCCCC(CC(F)(F)F)C(=O)O -> O=C(O)C(CCC1CC1)CC(F)(F)F + [H][H] (hydrogen)", "type": "reverse of the opening of the three-membered ring with hydrogen", "delta_h_ev": 1.541, "gibbs_energy_of_reaction_ev": 1.211}
{"reaction": "O=C(O)C(Cl)(CCC1CC1)CC(F)(F)F + Cl (hydrogen chloride) -> O=C(O)C(CCC1CC1)CC(F)(F)F + ClCl (chlorine)", "type": "reverse of the chlorination of a saturated carbon", "delta_h_ev": 1.069, "gibbs_energy_of_reaction_ev": 1.015}
{"reaction": "COC(C)(O)CC(C)(C)S -> CC(=O)CC(C)(C)S + CO (methanol)", "type": "reverse of the addition of methanol to the carbonyl group", "delta_h_ev": 0.347, "gibbs_energy_of_reaction_ev": -0.273}
{"reaction": "CC(C)(S)CC(=O)CCl + Cl (hydrogen chloride) -> CC(=O)CC(C)(C)S + ClCl (chlorine)", "type": "reverse of the chlorination of a saturated carbon", "delta_h_ev": 1.077, "gibbs_energy_of_reaction_ev": 1.043}
{"reaction": "CC(O)CC(C)(C)S -> CC(=O)CC(C)(C)S + [H][H] (hydrogen)", "type": "reverse of the hydrogenation of the C=O bond", "delta_h_ev": 0.601, "gibbs_energy_of_reaction_ev": 0.192}
{"reaction": "CC(C)S + CCC(C)=O (2-butanone) -> CC(=O)CC(C)(C)S + C (methane)", "type": "reverse of the exchange of groups with methane", "delta_h_ev": -0.203, "gibbs_energy_of_reaction_ev": -0.057}
{"reaction": "CC(C)CN(C)C(=O)CCCCl -> C=CCC(=O)N(C)CC(C)C + Cl (hydrogen chloride)", "type": "reverse of the addition of hydrogen chloride to the C=C bond", "delta_h_ev": 0.764, "gibbs_energy_of_reaction_ev": 0.270}
{"reaction": "CC(C)CN(C)C(=O)CC(C)O -> C=CCC(=O)N(C)CC(C)C + O (water)", "type": "reverse of the addition of water to the C=C bond", "delta_h_ev": 0.733, "gibbs_energy_of_reaction_ev": 0.220}
{"reaction": "CC(C)CN(C)C(=O)CC(Br)CBr -> C=CCC(=O)N(C)CC(C)C + BrBr (bromine)", "type": "reverse of the addition of bromine to the C=C bond", "delta_h_ev": 1.330, "gibbs_energy_of_reaction_ev": 0.808}
{"reaction": "C=CCC(=O)O + CNCC(C)C -> C=CCC(=O)N(C)CC(C)C + O (water)", "type": "reverse of the hydrolysis of the C(=O)-N bond", "delta_h_ev": -0.274, "gibbs_energy_of_reaction_ev": -0.182}
{"reaction": "C=C=O (ketene) + CC=Cc1cccs1 -> O=C=CC=Cc1cccs1 + C (methane)", "type": "reverse of the exchange of groups with methane", "delta_h_ev": -0.200, "gibbs_energy_of_reaction_ev": -0.132}
{"reaction": "O=C=CC(Cl)Cc1cccs1 -> O=C=CC=Cc1cccs1 + Cl (hydrogen chloride)", "type": "reverse of the addition of hydrogen chloride to the C=C bond", "delta_h_ev": 0.331, "gibbs_energy_of_reaction_ev": -0.146}
{"reaction": "O=C=CCC(O)c1cccs1 -> O=C=CC=Cc1cccs1 + O (water)", "type": "reverse of the addition of water to the C=C bond", "delta_h_ev": 0.113, "gibbs_energy_of_reaction_ev": -0.367}
{"reaction": "O=C1C=CC(c2cccs2)CC1 -> O=C=CC=Cc1cccs1 + C=C (ethylene)", "type": "reverse of the Diels-Alder reaction with ethylene", "delta_h_ev": 1.885, "gibbs_energy_of_reaction_ev": 1.256}
{"reaction": "CSc1ccc(N)c(NC(C)=O)c1Cl + Cl (hydrogen chloride) -> CSc1ccc(N)c(NC(C)=O)c1 + ClCl (chlorine)", "type": "reverse of the chlorination of the aromatic ring", "delta_h_ev": 1.256, "gibbs_energy_of_reaction_ev": 1.216}
{"reaction": "CC(=O)O (acetic acid) + CSc1ccc(N)c(N)c1 -> CSc1ccc(N)c(NC(C)=O)c1 + O (water)", "type": "reverse of the hydrolysis of the C(=O)-N bond", "delta_h_ev": -0.093, "gibbs_energy_of_reaction_ev": -0.016}
{"reaction": "CSc1cc(NC(C)=O)c(N)cc1[N+](=O)[O-] + O (water) -> CSc1ccc(N)c(NC(C)=O)c1 + O[N+](=O)[O-] (nitric acid)", "type": "reverse of the nitration of the aromatic ring with nitric acid", "delta_h_ev": 1.143, "gibbs_energy_of_reaction_ev": 1.068}
{"reaction": "CC (ethane) + CSc1ccc(N)c(NC=O)c1 -> CSc1ccc(N)c(NC(C)=O)c1 + C (methane)", "type": "reverse of the exchange of groups with methane", "delta_h_ev": -0.411, "gibbs_energy_of_reaction_ev": -0.392}
{"reaction": "N#Cc1ccc(CC(Br)N=O)c(Cl)c1 + Cl (hydrogen chloride) -> N#Cc1ccc(CC(Br)N=O)cc1 + ClCl (chlorine)", "type": "reverse of the chlorination of the aromatic ring", "delta_h_ev": 1.229, "gibbs_energy_of_reaction_ev": 1.211}
{"reaction": "NC(=O)c1ccc(CC(Br)N=O)cc1 -> N#Cc1ccc(CC(Br)N=O)cc1 + O (water)", "type": "reverse of the addition of water to the C≡N bond", "delta_h_ev": 0.768, "gibbs_energy_of_reaction_ev": 0.288}
{"reaction": "N#Cc1ccc(CC(Br)N=O)cc1Cl + Cl (hydrogen chloride) -> N#Cc1ccc(CC(Br)N=O)cc1 + ClCl (chlorine)", "type": "reverse of the chlorination of the aromatic ring", "delta_h_ev": 1.156, "gibbs_energy_of_reaction_ev": 1.143}
{"reaction": "N#Cc1ccc(CC(Cl)(Br)N=O)cc1 + Cl (hydrogen chloride) -> N#Cc1ccc(CC(Br)N=O)cc1 + ClCl (chlorine)", "type": "reverse of the chlorination of a saturated carbon", "delta_h_ev": 1.143, "gibbs_energy_of_reaction_ev": 1.110}
{"reaction": "CO (methanol) + COc1nc(C)c[nH]1 -> COc1nc(CO)c[nH]1 + C (methane)", "type": "reverse of the exchange of groups with methane", "delta_h_ev": -0.234, "gibbs_energy_of_reaction_ev": -0.149}
{"reaction": "OCc1c[nH]c(OCCl)n1 + Cl (hydrogen chloride) -> COc1nc(CO)c[nH]1 + ClCl (chlorine)", "type": "reverse of the chlorination of a saturated carbon", "delta_h_ev": 1.245, "gibbs_energy_of_reaction_ev": 1.215}
{"reaction": "COc1nc(CO)c(Cl)[nH]1 + Cl (hydrogen chloride) -> COc1nc(CO)c[nH]1 + ClCl (chlorine)", "type": "reverse of the chlorination of the aromatic ring", "delta_h_ev": 1.126, "gibbs_energy_of_reaction_ev": 1.111}
{"reaction": "COc1nc(C=O)c[nH]1 + [H][H] (hydrogen) -> COc1nc(CO)c[nH]1", "type": "reverse of the loss of hydrogen from the alcohol", "delta_h_ev": -0.626, "gibbs_energy_of_reaction_ev": -0.267}
{"reaction": "CCN1CC(Cl)C(OC)C1 + Cl (hydrogen chloride) -> CCN1CCC(OC)C1 + ClCl (chlorine)", "type": "reverse of the chlorination of a saturated carbon", "delta_h_ev": 1.309, "gibbs_energy_of_reaction_ev": 1.282}
{"reaction": "CCN1CCC(OCCl)C1 + Cl (hydrogen chloride) -> CCN1CCC(OC)C1 + ClCl (chlorine)", "type": "reverse of the chlorination of a saturated carbon", "delta_h_ev": 1.408, "gibbs_energy_of_reaction_ev": 1.378}
{"reaction": "CC (ethane) + COC1CCN(C)C1 -> CCN1CCC(OC)C1 + C (methane)", "type": "reverse of the exchange of groups with methane", "delta_h_ev": -0.172, "gibbs_energy_of_reaction_ev": -0.135}
{"reaction": "CS(=O)(=O)C1(Cl)CC(=O)N(CN)C1 + Cl (hydrogen chloride) -> CS(=O)(=O)C1CC(=O)N(CN)C1 + ClCl (chlorine)", "type": "reverse of the chlorination of a saturated carbon", "delta_h_ev": 1.159, "gibbs_energy_of_reaction_ev": 1.120}
{"reaction": "CS(=O)(=O)C1CN(CN)C(=O)C1Cl + Cl (hydrogen chloride) -> CS(=O)(=O)C1CC(=O)N(CN)C1 + ClCl (chlorine)", "type": "reverse of the chlorination of a saturated carbon", "delta_h_ev": 1.143, "gibbs_energy_of_reaction_ev": 1.114}
{"reaction": "CC(=O)OCN(C)C(=O)C(Cl)C(=O)O + Cl (hydrogen chloride) -> CC(=O)OCN(C)C(=O)CC(=O)O + ClCl (chlorine)", "type": "reverse of the chlorination of a saturated carbon", "delta_h_ev": 0.969, "gibbs_energy_of_reaction_ev": 0.944}
{"reaction": "CNC(=O)CC(=O)N(C)COC(C)=O + O (water) -> CC(=O)OCN(C)C(=O)CC(=O)O + CN (methylamine)", "type": "reverse of the condensation of the acid with methylamine", "delta_h_ev": 0.310, "gibbs_energy_of_reaction_ev": 0.319}
{"reaction": "CC(=O)OCN(C)C=O + CCC(=O)O (propionic acid) -> CC(=O)OCN(C)C(=O)CC(=O)O + C (methane)", "type": "reverse of the exchange of groups with methane", "delta_h_ev": -0.226, "gibbs_energy_of_reaction_ev": -0.065}
{"reaction": "CC(=O)OCN(C)C(C)=O + O=C=O (carbon dioxide) -> CC(=O)OCN(C)C(=O)CC(=O)O", "type": "reverse of the loss of carbon dioxide", "delta_h_ev": 0.313, "gibbs_energy_of_reaction_ev": 0.836}
{"reaction": "CP(C)C(=N)COCCl + Cl (hydrogen chloride) -> COCC(=N)P(C)C + ClCl (chlorine)", "type": "reverse of the chlorination of a saturated carbon", "delta_h_ev": 1.317, "gibbs_energy_of_reaction_ev": 1.267}
{"reaction": "CCOC + CP(C)C=N -> COCC(=N)P(C)C + C (methane)", "type": "reverse of the exchange of groups with methane", "delta_h_ev": -0.288, "gibbs_energy_of_reaction_ev": -0.197}
{"reaction": "CC(=N)P(C)C + COC (dimethyl ether) -> COCC(=N)P(C)C + C (methane)", "type": "reverse of the exchange of groups with methane", "delta_h_ev": -0.252, "gibbs_energy_of_reaction_ev": -0.190}
{"reaction": "COC(Cl)C(=N)P(C)C + Cl (hydrogen chloride) -> COCC(=N)P(C)C + ClCl (chlorine)", "type": "reverse of the chlorination of a saturated carbon", "delta_h_ev": 1.388, "gibbs_energy_of_reaction_ev": 1.333}